Computed conformers (gas phase, atoms numbered as in the SMILES, hydrogens last, ±0.1 kcal/mol)

CC#C[C@H]1O[C@@H]1CN

conformer: shape | energy above the lowest (kcal/mol)
1: O5-C6-C7-N8 -42°; C6-C7-N8-H16 180° | 0.00
2: O5-C6-C7-N8 71°; C6-C7-N8-H16 63° | 0.55
3: O5-C6-C7-N8 77°; C6-C7-N8-H16 -65° | 0.62
4: O5-C6-C7-N8 -162°; C6-C7-N8-H16 55° | 1.24
5: O5-C6-C7-N8 -165°; C6-C7-N8-H16 -171° | 1.30

Cc1cscc1[Si](C)(C)CN(C)c1cccc2cncnc12

1: C5-C6-Si7-C8 32°; C6-Si7-C10-N11 -55°; Si7-C10-N11-C12 -85°; C10-N11-C13-C14 -141° | 0.00
2: C5-C6-Si7-C8 -9°; C6-Si7-C10-N11 36°; Si7-C10-N11-C12 180°; C10-N11-C13-C14 -117° | 0.56
3: C5-C6-Si7-C8 9°; C6-Si7-C10-N11 175°; Si7-C10-N11-C12 -88°; C10-N11-C13-C14 -135° | 0.78
4: C5-C6-Si7-C8 -142°; C6-Si7-C10-N11 -61°; Si7-C10-N11-C12 -146°; C10-N11-C13-C14 17° | 0.92

COC(=O)c1nccn1[C@H](O)c1cnnc(C(C)(C)C)n1

1: C1-O2-C3-O4 -1°; O2-C3-C5-N6 -13°; C8-N9-C10-O11 -120°; N9-C10-O11-H28 -66°; N9-C10-C12-C13 166°; hydrogen bond O11-H···O4 1.87 Å | 0.00
2: C1-O2-C3-O4 0°; O2-C3-C5-N6 -11°; C8-N9-C10-O11 -122°; N9-C10-O11-H28 -66°; N9-C10-C12-C13 163°; hydrogen bond O11-H···O4 1.86 Å | 0.00
3: C1-O2-C3-O4 -1°; O2-C3-C5-N6 -10°; C8-N9-C10-O11 39°; N9-C10-O11-H28 -103°; N9-C10-C12-C13 -77°; hydrogen bond O11-H···N21 1.99 Å | 2.38
4: C1-O2-C3-O4 -1°; O2-C3-C5-N6 -14°; C8-N9-C10-O11 41°; N9-C10-O11-H28 -102°; N9-C10-C12-C13 -78°; hydrogen bond O11-H···N21 1.99 Å | 2.56